Tautomeric equilibria, calculated (isolated molecules, 298.15 K, machine-learned potential, ±0.02 eV):

| tautomer A | tautomer B | ΔH (A to B) (eV) | ΔG (A to B) (eV) |
| --- | --- | --- | --- |
| C=NOC(=O)CC(F)F | C=NOC(O)=CC(F)F | 0.839 | 0.848 |
| c1cnc2c(c1)C(OCC1CCSC1)CCN2 | C1=CNC2=NCCC(OCC3CCSC3)C2=C1 | 0.550 | 0.553 |